Calculated bond dissociation enthalpy by substituent (gas phase, 298.15 K, machine-learned potential, ±2 kJ/mol)

{"substituent": "dimethylamino", "molecule": "CN(C)c1cc2cccc(Cl)c2[nH]1", "product": "CN(C)C1=Cc2cccc(Cl)c2[N]1 + [H]", "bond_dissociation_enthalpy_kj_per_mol": 349.3}
{"substituent": "methoxy", "molecule": "COc1cc2cccc(Cl)c2[nH]1", "product": "COC1=Cc2cccc(Cl)c2[N]1 + [H]", "bond_dissociation_enthalpy_kj_per_mol": 359.3}
{"substituent": "chloro", "molecule": "Clc1cc2cccc(Cl)c2[nH]1", "product": "ClC1=Cc2cccc(Cl)c2[N]1 + [H]", "bond_dissociation_enthalpy_kj_per_mol": 384.9}
{"substituent": "carbamoyl", "molecule": "NC(=O)c1cc2cccc(Cl)c2[nH]1", "product": "NC(=O)C1=Cc2cccc(Cl)c2[N]1 + [H]", "bond_dissociation_enthalpy_kj_per_mol": 390.7}
{"substituent": "vinyl", "molecule": "C=Cc1cc2cccc(Cl)c2[nH]1", "product": "C=CC1=Cc2cccc(Cl)c2[N]1 + [H]", "bond_dissociation_enthalpy_kj_per_mol": 392.7}
{"substituent": "ethynyl", "molecule": "C#Cc1cc2cccc(Cl)c2[nH]1", "product": "C#CC1=Cc2cccc(Cl)c2[N]1 + [H]", "bond_dissociation_enthalpy_kj_per_mol": 400.0}
{"substituent": "cyano", "molecule": "N#Cc1cc2cccc(Cl)c2[nH]1", "product": "N#CC1=Cc2cccc(Cl)c2[N]1 + [H]", "bond_dissociation_enthalpy_kj_per_mol": 400.8}
{"substituent": "formyl", "molecule": "O=Cc1cc2cccc(Cl)c2[nH]1", "product": "O=CC1=Cc2cccc(Cl)c2[N]1 + [H]", "bond_dissociation_enthalpy_kj_per_mol": 406.6}

{"substituent": "phenoxy", "molecule": "C#CCPOc1ccccc1", "product": "C#CC[P]Oc1ccccc1 + [H]", "bond_dissociation_enthalpy_kj_per_mol": 321.9}
{"substituent": "vinyl", "molecule": "C#CCPC=C", "product": "C#CC[P]C=C + [H]", "bond_dissociation_enthalpy_kj_per_mol": 322.2}
{"substituent": "4-aminophenyl", "molecule": "C#CCPc1ccc(N)cc1", "product": "C#CC[P]c1ccc(N)cc1 + [H]", "bond_dissociation_enthalpy_kj_per_mol": 322.6}
{"substituent": "chloromethyl", "molecule": "C#CCPCCl", "product": "C#CC[P]CCl + [H]", "bond_dissociation_enthalpy_kj_per_mol": 339.9}
{"substituent": "isopropyl", "molecule": "C#CCPC(C)C", "product": "C#CC[P]C(C)C + [H]", "bond_dissociation_enthalpy_kj_per_mol": 341.5}
{"substituent": "H", "molecule": "C#CCP", "product": "C#CC[PH] + [H]", "bond_dissociation_enthalpy_kj_per_mol": 342.6}

{"substituent": "dimethylphosphino", "molecule": "C=CCc1cccc(P(C)C)c1", "product": "C=CCc1[c]ccc(P(C)C)c1 + [H]", "bond_dissociation_enthalpy_kj_per_mol": 471.7}
{"substituent": "methyl", "molecule": "C=CCc1cccc(C)c1", "product": "C=CCc1[c]ccc(C)c1 + [H]", "bond_dissociation_enthalpy_kj_per_mol": 472.7}
{"substituent": "chloromethyl", "molecule": "C=CCc1cccc(CCl)c1", "product": "C=CCc1[c]ccc(CCl)c1 + [H]", "bond_dissociation_enthalpy_kj_per_mol": 472.8}
{"substituent": "tert-butyl", "molecule": "C=CCc1cccc(C(C)(C)C)c1", "product": "C=CCc1[c]ccc(C(C)(C)C)c1 + [H]", "bond_dissociation_enthalpy_kj_per_mol": 472.9}
{"substituent": "vinyl", "molecule": "C=CCc1cccc(C=C)c1", "product": "C=CCc1[c]ccc(C=C)c1 + [H]", "bond_dissociation_enthalpy_kj_per_mol": 473.0}
{"substituent": "trifluoromethyl", "molecule": "C=CCc1cccc(C(F)(F)F)c1", "product": "C=CCc1[c]ccc(C(F)(F)F)c1 + [H]", "bond_dissociation_enthalpy_kj_per_mol": 473.4}
{"substituent": "phosphonooxy", "molecule": "C=CCc1cccc(OP(=O)(O)O)c1", "product": "C=CCc1[c]ccc(OP(=O)(O)O)c1 + [H]", "bond_dissociation_enthalpy_kj_per_mol": 475.0}